## Deprotonation enthalpies (calculated, gas phase, 298.15 K, from a machine-learned potential, ±2 kJ/mol)

### O=C1CC(c2ccccc2)CN1Cl

ion formed	atom	deprotonation enthalpy (kJ/mol)
O=C1[CH-]C(c2ccccc2)CN1Cl	C	1496.2

### CSc1cc(C(F)(F)F)n[nH]1

ion formed	atom	deprotonation enthalpy (kJ/mol)
CSc1cc(C(F)(F)F)n[n-]1	N	1405.2